Binding of pairs of molecules (computed, gas phase, best geometry found, against the relaxed molecules far apart, ±0.004 eV)

pair: binding energy (eV); closest contact
N=C(N)CN with CF (fluoromethane): 0.158; N···H 2.49 Å
C=CCC#[N+][O-] with C1CCOC1 (tetrahydrofuran): 0.232; H···O 2.51 Å
CC#C/C=N/O with CSC (dimethyl sulfide): 0.351; H···S 2.28 Å
CC(=S)CO with CC(N)=O (acetamide): 0.422; H···O 1.81 Å